Conformers, calculated (isolated molecules, atoms numbered as in the SMILES, hydrogens last, from a machine-learned potential, ±0.1 kcal/mol)

**CC[C@H]1NCS[C@@H](NC(=O)n2ccc(CCCO)c2)[C@@H]1C=O**

conformer: shape, ΔE (kcal/mol)
1: C1-C2-C3-N4 62°; S6-C7-N8-C9 -142°; C7-N8-C9-O10 4°; N8-C9-N11-C12 170°; C13-C14-C15-C16 -83°; C2 on C3 equatorial; N8 on C7 equatorial; C21 on C20 equatorial, 0.00
2: C1-C2-C3-N4 -66°; S6-C7-N8-C9 -91°; C7-N8-C9-O10 -10°; N8-C9-N11-C12 -170°; C13-C14-C15-C16 69°; C2 on C3 equatorial; N8 on C7 equatorial; C21 on C20 equatorial, 2.71
3: C1-C2-C3-N4 67°; S6-C7-N8-C9 -133°; C7-N8-C9-O10 -6°; N8-C9-N11-C12 -12°; C13-C14-C15-C16 72°; C2 on C3 equatorial; N8 on C7 equatorial; C21 on C20 equatorial, 2.76
4: C1-C2-C3-N4 69°; S6-C7-N8-C9 -83°; C7-N8-C9-O10 -12°; N8-C9-N11-C12 5°; C13-C14-C15-C16 -85°; hydrogen bond N8-H···N4 2.27 Å, 4.48
5: C1-C2-C3-N4 66°; S6-C7-N8-C9 -139°; C7-N8-C9-O10 -4°; N8-C9-N11-C12 -13°; C13-C14-C15-C16 -65°, 4.55

**C#CNC(=O)NSC**

1: C2-N3-C4-O5 178°; N3-C4-N6-S7 178°; C4-N6-S7-C8 75°, 0.00
2: C2-N3-C4-O5 2°; N3-C4-N6-S7 -7°; C4-N6-S7-C8 -83°, 0.39
3: C2-N3-C4-O5 -153°; N3-C4-N6-S7 35°; C4-N6-S7-C8 -118°, 3.40
4: C2-N3-C4-O5 0°; N3-C4-N6-S7 180°; C4-N6-S7-C8 -69°, 4.12